**Geometry, calculated (gas phase, Å, at the energy minimum)**

**N=C(Cc1ccc(Cl)cc1)Oc1ccccc1, C14H12ClNO**

Rotational constants (GHz): 0.853, 0.194, 0.174

29
N=C(Cc1ccc(Cl)cc1)Oc1ccccc1
H -3.128 -1.545 -2.974
C 2.481 3.024 1.896
C -1.221 -1.741 -1.990
O 1.057 -0.128 0.706
C -2.605 -1.823 -2.071
H 1.337 -2.544 0.092
H -3.250 -2.983 1.050
H 1.973 1.132 -1.231
H 1.416 -2.325 -1.667
C -2.675 -2.637 0.204
H -0.760 1.689 0.261
N 1.808 0.169 -1.518
C -3.320 -2.271 -0.968
C 1.337 -0.530 -0.577
C 0.262 3.425 1.046
C 0.953 -1.969 -0.750
C 2.368 1.677 1.568
H 3.388 3.389 2.355
H 1.521 4.943 1.894
C 1.195 1.222 0.985
Cl -5.047 -2.377 -1.058
H -0.556 4.102 0.846
C -1.289 -2.548 0.268
C 0.139 2.081 0.716
H 3.170 0.979 1.762
H -0.780 -2.823 1.182
C 1.431 3.898 1.636
H -0.655 -1.383 -2.840
C -0.549 -2.104 -0.824

**NCC(=O)[C@H](N)O, C3H8N2O2**

Rotational constants (GHz): 4.894, 1.748, 1.385

15
NCC(=O)[C@H](N)O
H -2.268 0.414 -0.913
H 1.760 0.011 0.162
N 1.409 1.374 1.708
H -0.995 -1.643 0.146
H 1.508 2.187 1.114
H 0.945 -0.656 1.538
C 1.003 0.238 0.912
C -0.858 -0.829 -0.573
N 0.140 -1.265 -1.517
O -2.098 -0.510 -1.145
H 0.678 1.611 2.367
H 0.215 -0.586 -2.265
O -0.966 1.407 0.213
C -0.321 0.381 0.194
H -0.153 -2.134 -1.941

**COCSCC(=O)OC, C5H10O3S**

Rotational constants (GHz): 1.892, 1.105, 0.880

19
COCSCC(=O)OC
C 1.991 -0.087 -0.495
H 1.368 1.445 -2.497
H 0.285 1.882 -1.145
C -0.704 0.079 1.155
C -2.406 -1.213 0.237
H 0.940 -0.985 2.037
H 2.836 0.304 -1.070
H -0.339 0.942 -2.519
O -1.276 1.079 0.809
H -2.248 -0.798 -0.755
C 0.523 1.117 -1.884
S 1.908 0.954 0.985
O -1.183 -1.159 0.979
H 2.193 -1.113 -0.197
H -2.665 -2.263 0.178
C 0.629 0.042 1.867
H 0.513 0.545 2.827
H -3.184 -0.648 0.744
O 0.820 -0.121 -1.256

**C=C(CO/C=C\CO)OC(C)=O, C8H12O4**

Rotational constants (GHz): 1.161, 0.825, 0.586

24
C=C(CO/C=C\CO)OC(C)=O
C -1.103 -1.396 -0.914
H 0.598 -2.677 2.336
C 0.951 -1.661 2.252
C 1.095 -1.864 -0.253
H 1.553 2.397 -0.631
O 1.704 0.145 0.907
C 1.211 -1.153 1.056
H -2.255 1.039 -2.703
O -2.250 1.867 -0.869
O 0.230 -1.180 -1.145
O -0.364 1.004 1.177
H -3.068 -0.776 -1.068
C 1.430 2.433 0.451
C 0.793 1.153 0.890
H 1.081 -1.077 3.150
H -1.344 -2.363 -0.484
H 0.786 3.265 0.711
H 0.756 -2.889 -0.087
C -2.035 -0.504 -1.240
H -0.678 0.990 -1.918
C -1.752 0.871 -1.752
H 2.414 2.544 0.898
H -1.822 1.715 -0.019
H 2.066 -1.886 -0.747

**CO[C@H]1CCC=C1CN, C7H13NO**

Rotational constants (GHz): 1.764, 1.684, 0.940

22
CO[C@H]1CCC=C1CN
C -0.677 -0.398 0.701
H 1.515 0.122 2.090
H -1.873 -2.173 0.717
C -0.497 -0.097 2.158
H 1.759 1.494 -1.956
H 1.057 2.770 -0.937
N 0.848 -0.364 2.677
H -1.093 -2.353 -1.798
C -1.337 -1.422 0.152
H -0.439 0.253 -2.542
H 2.688 2.151 -0.596
C -1.314 -1.384 -1.351
C 1.693 1.880 -0.936
C -0.229 -0.335 -1.650
H -0.743 1.416 -0.437
C -0.125 0.507 -0.369
H -1.211 -0.678 2.742
H -2.287 -1.072 -1.740
H 1.049 -1.350 2.564
H 0.734 -0.830 -1.783
O 1.198 0.906 -0.045
H -0.717 0.957 2.339

**CN(C)/C=C\c1cccc(C2CCC2)c1, C14H19N**

Rotational constants (GHz): 0.907, 0.348, 0.274

34
CN(C)/C=C\c1cccc(C2CCC2)c1
H -1.205 1.553 0.967
C -1.363 -0.202 -0.221
C 2.997 -0.276 -1.332
H -3.358 2.444 2.272
H 4.406 1.828 -0.747
H -3.892 0.926 -0.339
C -0.218 -2.089 -1.936
C 0.575 -1.050 -1.439
C -0.022 -0.112 -0.585
H -4.751 1.392 1.966
H -3.169 -1.354 -0.444
H -2.153 -3.010 -1.959
C -1.555 -2.196 -1.573
H 2.547 0.235 1.921
H 2.194 -1.454 -2.812
H 3.927 -0.240 -1.893
H 5.123 0.512 0.211
C -1.967 0.822 0.689
H -3.223 -0.582 1.797
H 4.145 1.765 0.996
C -2.726 0.373 1.965
C -3.258 1.571 0.269
H 1.808 -0.993 0.891
H -2.162 0.324 2.894
H 0.220 -2.815 -2.608
C 1.966 -0.943 -1.885
H 3.530 -1.105 1.295
C 2.710 -0.415 1.061
C 4.243 1.160 0.096
H -3.143 2.532 -0.229
C -3.698 1.552 1.748
H 0.574 0.711 -0.214
C -2.126 -1.261 -0.719
N 3.023 0.400 -0.105